## Calculated conformers (gas phase, atoms numbered as in the SMILES, hydrogens last, ±0.4 kJ/mol)

### Nc1c(C(F)(F)F)cc(C=O)c(C(F)(F)F)c1/C=N\O

conformer: shape | ΔE (kJ/mol)
1: H21-N1-C2-C3 17°; C2-C3-C4-F5 -58°; C8-C9-C10-O11 2°; C9-C12-C13-F14 178°; C12-C17-C18-N19 -113° | 0.0
2: H21-N1-C2-C3 -161°; C2-C3-C4-F5 177°; C8-C9-C10-O11 168°; C9-C12-C13-F14 71°; C12-C17-C18-N19 109° | 12.6

### Cc1ccc([C@@H]2C=CCC[C@@H]2P(C)C)cc1

1: C4-C5-C6-C7 -142°; C10-C11-P12-C13 66° | 0.0
2: C4-C5-C6-C7 32°; C10-C11-P12-C13 51° | 4.4
3: C4-C5-C6-C7 44°; C10-C11-P12-C13 166° | 6.8
4: C4-C5-C6-C7 45°; C10-C11-P12-C13 166° | 6.8

### Cc1ccc([C@@H]2C=CCC[C@H]2P(C)C)cc1

1: C4-C5-C6-C7 55°; C10-C11-P12-C13 -51° | 0.0
2: C4-C5-C6-C7 -152°; C10-C11-P12-C13 -161° | 2.3
3: C4-C5-C6-C7 -150°; C10-C11-P12-C13 97° | 5.5
4: C4-C5-C6-C7 55°; C10-C11-P12-C13 -62° | 6.1
5: C4-C5-C6-C7 66°; C10-C11-P12-C13 88° | 7.0

### O=C(Nc1ccncc1)[C@@H]1CCC[C@@H]2[C@@H](Cl)C[C@H](F)OC[C@]21Cl

1: O1-C2-N3-C4 -3°; C2-N3-C4-C5 178°; O1-C2-C10-C11 117°; C2 on C10 equatorial; C15 on C14 equatorial; C21 on C22 equatorial; Cl23 on C22 axial | 0.0
2: O1-C2-N3-C4 -1°; C2-N3-C4-C5 -174°; O1-C2-C10-C11 -112°; C2 on C10 equatorial; C15 on C14 equatorial; C21 on C22 equatorial; Cl23 on C22 axial | 2.3
3: O1-C2-N3-C4 -3°; C2-N3-C4-C5 7°; O1-C2-C10-C11 -123°; C2 on C10 equatorial; C15 on C14 equatorial; C21 on C22 equatorial; Cl23 on C22 axial | 7.6
4: O1-C2-N3-C4 169°; C2-N3-C4-C5 -2°; O1-C2-C10-C11 114°; C2 on C10 equatorial; C15 on C14 equatorial; C21 on C22 equatorial; Cl23 on C22 axial | 17.2